## Calculated dissociation curves of CN (methylamine) and c1ccc2ccccc2c1 (naphthalene), C···C (isolated molecules, molecules kept rigid in the shapes that they have in contact, zero with the same shapes far apart, ±0.4 kJ/mol)

distance (Å): energy (kJ/mol)
3.08: -8
3.28: -15
3.48: -17
3.68: -16
3.88: -14
4.18: -11
4.48: -8
4.98: -5
5.48: -3
6.48: -1
7.48: -1
9.48: 0